**Conformers, computed (isolated molecules, atoms numbered as in the SMILES, hydrogens last, ±0.4 kJ/mol)**

CO/C(CC(F)F)=N\CCC(=O)O

conformer: shape | energy above the lowest (kJ/mol)
- 1: C1-O2-C3-C4 6°; O2-C3-C4-C5 96°; C3-C4-C5-F6 -63°; C3-N8-C9-C10 171°; N8-C9-C10-C11 61°; hydrogen bond O13-H···N8 1.81 Å | 0.0
- 2: C1-O2-C3-C4 15°; O2-C3-C4-C5 90°; C3-C4-C5-F6 175°; C3-N8-C9-C10 -83°; N8-C9-C10-C11 -50° | 1.7
- 3: C1-O2-C3-C4 -2°; O2-C3-C4-C5 168°; C3-C4-C5-F6 169°; C3-N8-C9-C10 -178°; N8-C9-C10-C11 179° | 2.2
- 4: C1-O2-C3-C4 -3°; O2-C3-C4-C5 -99°; C3-C4-C5-F6 65°; C3-N8-C9-C10 -179°; N8-C9-C10-C11 -58° | 3.8
- 5: C1-O2-C3-C4 -3°; O2-C3-C4-C5 102°; C3-C4-C5-F6 -65°; C3-N8-C9-C10 83°; N8-C9-C10-C11 175° | 4.4

NCC(=C=O)Cc1ccc(C(F)(F)F)cc1

- 1: H17-N1-C2-C3 173°; N1-C2-C3-C4 122°; C2-C3-C6-C7 -59°; C3-C6-C7-C8 96°; C9-C10-C11-F12 -151° | 0.0
- 2: H17-N1-C2-C3 -66°; N1-C2-C3-C4 -119°; C2-C3-C6-C7 57°; C3-C6-C7-C8 57°; C9-C10-C11-F12 -148° | 3.3
- 3: H17-N1-C2-C3 -60°; N1-C2-C3-C4 103°; C2-C3-C6-C7 63°; C3-C6-C7-C8 69°; C9-C10-C11-F12 91° | 4.2
- 4: H17-N1-C2-C3 70°; N1-C2-C3-C4 -117°; C2-C3-C6-C7 -179°; C3-C6-C7-C8 -87°; C9-C10-C11-F12 40° | 4.3
- 5: H17-N1-C2-C3 176°; N1-C2-C3-C4 120°; C2-C3-C6-C7 106°; C3-C6-C7-C8 89°; C9-C10-C11-F12 83° | 7.3

CC[P@@](C)Nc1nnns1

- 1: C1-C2-P3-C4 -171°; C2-P3-N5-C6 117°; P3-N5-C6-N7 -175° | 0.0
- 2: C1-C2-P3-C4 -174°; C2-P3-N5-C6 120°; P3-N5-C6-N7 -175° | 0.0
- 3: C1-C2-P3-C4 -168°; C2-P3-N5-C6 -49°; P3-N5-C6-N7 -1° | 2.8
- 4: C1-C2-P3-C4 72°; C2-P3-N5-C6 126°; P3-N5-C6-N7 180° | 2.9
- 5: C1-C2-P3-C4 -50°; C2-P3-N5-C6 114°; P3-N5-C6-N7 -177° | 3.7

CC(C)c1c(C(C)(C)C)cc(F)cc1[Si](C)(C)C

- 1: C1-C2-C4-C5 109°; C4-C5-C6-C7 -65°; C13-C14-Si15-C16 -145° | 0.0
- 2: C1-C2-C4-C5 -111°; C4-C5-C6-C7 -179°; C13-C14-Si15-C16 153° | 0.2
- 3: C1-C2-C4-C5 -60°; C4-C5-C6-C7 -173°; C13-C14-Si15-C16 119° | 12.4
- 4: C1-C2-C4-C5 132°; C4-C5-C6-C7 117°; C13-C14-Si15-C16 25° | 21.2

CC(=O)O[C@@H](CN(C)C)C(C)C

- 1: C1-C2-O4-C5 -171°; C2-O4-C5-C6 101°; O4-C5-C6-N7 -58°; C5-C6-N7-C8 -75°; O4-C5-C10-C11 -178° | 0.0
- 2: C1-C2-O4-C5 179°; C2-O4-C5-C6 151°; O4-C5-C6-N7 179°; C5-C6-N7-C8 -168°; O4-C5-C10-C11 -74° | 5.7
- 3: C1-C2-O4-C5 -180°; C2-O4-C5-C6 151°; O4-C5-C6-N7 -92°; C5-C6-N7-C8 -174°; O4-C5-C10-C11 168° | 5.8
- 4: C1-C2-O4-C5 180°; C2-O4-C5-C6 87°; O4-C5-C6-N7 179°; C5-C6-N7-C8 71°; O4-C5-C10-C11 160° | 6.1
- 5: C1-C2-O4-C5 -180°; C2-O4-C5-C6 123°; O4-C5-C6-N7 -75°; C5-C6-N7-C8 71°; O4-C5-C10-C11 -62° | 8.1

C=C/C=C/OCC(=C)C=C

- 1: C1-C2-C3-C4 -180°; C3-C4-O5-C6 0°; C4-O5-C6-C7 -180°; O5-C6-C7-C8 0°; C6-C7-C9-C10 0° | 0.0
- 2: C1-C2-C3-C4 180°; C3-C4-O5-C6 -1°; C4-O5-C6-C7 179°; O5-C6-C7-C8 114°; C6-C7-C9-C10 1° | 1.5
- 3: C1-C2-C3-C4 179°; C3-C4-O5-C6 -6°; C4-O5-C6-C7 82°; O5-C6-C7-C8 5°; C6-C7-C9-C10 1° | 1.8
- 4: C1-C2-C3-C4 180°; C3-C4-O5-C6 -1°; C4-O5-C6-C7 -75°; O5-C6-C7-C8 130°; C6-C7-C9-C10 1° | 4.3
- 5: C1-C2-C3-C4 -180°; C3-C4-O5-C6 -171°; C4-O5-C6-C7 65°; O5-C6-C7-C8 -121°; C6-C7-C9-C10 -1° | 5.8